Enthalpies of isomers (computed, isolated molecules, 298.15 K)

C12H17N5O (±1.2 kJ/mol):

isomer	relative enthalpy (kJ/mol)
NC(=O)NN[C@H]1CCC[C@@H]1/N=N/c1ccccc1	3.7
NC(=O)NN[C@H]1CCC[C@H]1/N=N/c1ccccc1	0.0

C15H18N4O4S (±4 kJ/mol):

isomer	relative enthalpy (kJ/mol)
CCOc1c(CNO)cc2[nH]nnc2c1C#C[C@H]1OCOC[C@@H]1S	314.3
CS(=O)(=O)[C@]12CCC[C@@]1(O)NC[C@](C#N)(C(=O)c1ccnnc1)C2	0.0

C13H15F3O (±3 kJ/mol):

isomer	relative enthalpy (kJ/mol)
OCC[C@H]1CC[C@@H]1c1ccc(C(F)(F)F)cc1	106.9
CC(C)CO/C=C/c1ccc(C(F)(F)F)cc1	96.5
C=C(C)C[C@H](CO)c1ccc(C(F)(F)F)cc1	83.7
CO[C@H]1CC[C@@H](c2ccc(C(F)(F)F)cc2)C1	65.6
CC(C)(C)/C=C/c1cccc(OC(F)(F)F)c1	63.5
FC(F)(F)COc1cccc2c1CCCCC2	48.0
CCC[C@H](CC=O)c1ccc(C(F)(F)F)cc1	44.0
CC(C)C[C@H](C=O)c1ccc(C(F)(F)F)cc1	40.9
CC(=O)CCCCc1ccc(C(F)(F)F)cc1	15.9
CC(C)(C)CC(=O)c1ccc(C(F)(F)F)cc1	10.7
CC(C)(C)CC(=O)c1cccc(C(F)(F)F)c1	9.5
CC[C@H]1CCc2ccc(OC(F)(F)F)cc2C1	0.0

C15H17ClN2 (±3 kJ/mol):

isomer	relative enthalpy (kJ/mol)
C[C@H](CCl)c1cccc(N(C)c2cccnc2)c1	83.1
NCc1ncc(CCCc2ccccc2)cc1Cl	49.2
Nc1ccc(CC[C@H](Cl)c2ccc(N)cc2)cc1	0.0